Tautomeric equilibria (computed, isolated molecules, 298.15 K, ±0.018 eV):

| tautomer A | tautomer B | ΔH (A to B) (eV) | ΔG (A to B) (eV) |
| --- | --- | --- | --- |
| CCN1CCCC1=O | CCN1CCC=C1O | 1.223 | 1.238 |
| CN(C)C1CNC(=O)C1 | CN(C)C1CN=C(O)C1 | 0.502 | 0.510 |
| CN(C)C1CNC(=O)C1 | CN(C)C1C=C(O)NC1 | 1.123 | 1.126 |
| CN1CC(Br)CC1=O | CN1CC(Br)C=C1O | 1.018 | 1.026 |
| CN1CC(C#N)CC1=O | CN1CC(C#N)C=C1O | 1.154 | 1.168 |